Bond dissociation enthalpies (calculated, gas phase, 298.15 K, ±0.5 kcal/mol)

C=CCC1CCCC1=O

| bond | radicals formed | bond dissociation enthalpy (kcal/mol) |
| --- | --- | --- |
| C-C | [CH2]C=C + O=C1[CH]CCC1 | 67.2 |
| C-H | C=C[CH]C1CCCC1=O + [H] | 86.2 |
| C-H | C=CC[C]1CCCC1=O + [H] | 88.1 |
| C-H | C=CCC1CC[CH]C1=O + [H] | 92.1 |
| C-H | C=CCC1C[CH]CC1=O + [H] | 98.6 |
| C-H | C=CCC1[CH]CCC1=O + [H] | 99.1 |
| C-C | [CH]=C + [CH2]C1CCCC1=O | 100.7 |
| C-H | C=[C]CC1CCCC1=O + [H] | 107.8 |
| C-H | [CH]=CCC1CCCC1=O + [H] | 111.2 |

CC(=O)n1cccn1

| bond | radicals formed | bond dissociation enthalpy (kcal/mol) |
| --- | --- | --- |
| C-C | [CH3] + O=[C]n1cccn1 | 94.3 |
| C-H | [CH2]C(=O)n1cccn1 + [H] | 97.5 |
| C-N | C[C]=O + C1=C[N]N=C1 | 99.1 |
| C-H | CC(=O)n1cc[c]n1 + [H] | 117.0 |
| C-H | CC(=O)n1c[c]cn1 + [H] | 120.6 |
| C-H | CC(=O)n1[c]ccn1 + [H] | 121.5 |

FCC1C=CC=CC=C1

| bond | radicals formed | bond dissociation enthalpy (kcal/mol) |
| --- | --- | --- |
| C-C | [CH2]F + [CH]1C=CC=CC=C1 | 66.0 |
| C-H | FC[C]1C=CC=CC=C1 + [H] | 74.7 |
| C-H | F[CH]C1C=CC=CC=C1 + [H] | 100.4 |
| C-H | FCC1C=[C]C=CC=C1 + [H] | 107.5 |
| C-H | FCC1C=C[C]=CC=C1 + [H] | 108.2 |
| C-H | FCC1[C]=CC=CC=C1 + [H] | 109.9 |
| C-F | [F] + [CH2]C1C=CC=CC=C1 | 113.3 |

CNC1CCC1

| bond | radicals formed | bond dissociation enthalpy (kcal/mol) |
| --- | --- | --- |
| C-N | [CH3] + [NH]C1CCC1 | 81.2 |
| C-N | C[NH] + [CH]1CCC1 | 85.2 |
| C-H | [CH2]NC1CCC1 + [H] | 92.3 |
| C-H | CN[C]1CCC1 + [H] | 92.5 |
| N-H | C[N]C1CCC1 + [H] | 94.0 |
| C-H | CNC1C[CH]C1 + [H] | 100.3 |
| C-H | CNC1[CH]CC1 + [H] | 100.7 |

NNc1cc(S(N)(=O)=O)cc(C(N)=O)c1N

| bond | radicals formed | bond dissociation enthalpy (kcal/mol) |
| --- | --- | --- |
| N-N | [NH2] + [NH]c1cc(S(N)(=O)=O)cc(C(N)=O)c1N | 49.0 |
| N-H | N[N]c1cc(S(N)(=O)=O)cc(C(N)=O)c1N + [H] | 73.0 |
| N-S | NNc1cc([S](=O)=O)cc(C(N)=O)c1N + [NH2] | 75.9 |
| N-H | [NH]Nc1cc(S(N)(=O)=O)cc(C(N)=O)c1N + [H] | 82.6 |
| C-N | [NH]N + NC(=O)c1cc(S(N)(=O)=O)c[c]c1N | 85.5 |
| C-S | NNc1c[c]cc(C(N)=O)c1N + N[S](=O)=O | 87.8 |
| N-H | [NH]c1c(NN)cc(S(N)(=O)=O)cc1C(N)=O + [H] | 89.1 |
| C-N | NNc1cc(S(N)(=O)=O)cc([C]=O)c1N + [NH2] | 99.3 |
| C-C | NNc1cc(S(N)(=O)=O)c[c]c1N + N[C]=O | 105.1 |
| N-H | [NH]S(=O)(=O)c1cc(NN)c(N)c(C(N)=O)c1 + [H] | 105.6 |
| C-N | NNc1[c]c(C(N)=O)cc(S(N)(=O)=O)c1 + [NH2] | 109.8 |
| N-H | [NH]C(=O)c1cc(S(N)(=O)=O)cc(NN)c1N + [H] | 111.7 |
| C-H | NNc1cc(S(N)(=O)=O)[c]c(C(N)=O)c1N + [H] | 112.9 |
| C-H | NNc1[c]c(S(N)(=O)=O)cc(C(N)=O)c1N + [H] | 114.3 |

COCC=CB(O)O

| bond | radicals formed | bond dissociation enthalpy (kcal/mol) |
| --- | --- | --- |
| C-O | C[O] + [CH2]C=CB(O)O | 70.0 |
| C-H | CO[CH]C=CB(O)O + [H] | 79.0 |
| C-O | [CH3] + [O]CC=CB(O)O | 85.1 |
| C-C | [CH2]OC + [CH]=CB(O)O | 96.1 |
| C-H | [CH2]OCC=CB(O)O + [H] | 97.9 |
| C-H | COCC=[C]B(O)O + [H] | 104.5 |
| C-H | COC[C]=CB(O)O + [H] | 104.6 |
| O-H | COCC=CB([O])O + [H] | 116.2 |
| C-B | [CH]=CCOC + O[B]O | 117.4 |
| B-O | COCC=C[B]O + [OH] | 149.9 |